Computed isomers (gas phase, 298.15 K):

C10H10F3NOS (±0.3 kcal/mol):

isomer: ΔH relative to the lowest isomer listed (kcal/mol)
C[S@](=O)[C@@H]1CN1c1ccc(C(F)(F)F)cc1: 0.0
C[S@](=O)[C@H]1CN1c1ccc(C(F)(F)F)cc1: 0.4

C7H15NO (±0.19 kcal/mol):

C/N=C(\CO)CC(C)C: 6.4
C/N=C(/CO)CC(C)C: 0.0

C14H14N4O4S2 (±0.3 kcal/mol):

N#Cc1ccc(S(=O)(=O)Nc2ccc(S)n2/C=N\O)cc1CCO: 3.2
N#Cc1ccc(S(=O)(=O)Nc2ccc(S)n2/C=N/O)cc1CCO: 0.0

C8H14F3P (±0.5 kcal/mol):

CP(C)[C@H]1CC[C@H](C(F)(F)F)C1: 0.0
CP(C)[C@H]1[C@H](F)CC[C@@H]1C(F)F: 10.1

C11H14O (±0.2 kcal/mol):

C#CC/C=C/C=C/C=C\COC: 1.4
C#CC/C=C/C=C/C=C/COC: 0.0
C#CC/C=C/C=C\C=C/COC: 3.0
C#CC/C=C/C=C\C=C\COC: 1.3

C16H17FO (±0.8 kcal/mol):

OC[C@H](Cc1ccccc1)Cc1ccc(F)cc1: 2.2
COc1ccc([C@H](F)Cc2ccc(C)cc2)cc1: 5.6
Cc1ccc([C@H](CO)Cc2ccc(F)cc2)cc1: 0.0

C8H10Cl2O4S (±0.2 kcal/mol):

O=C[C@H]1[C@H](CCO)C(Cl)(Cl)[C@H]1SC(=O)O: 1.0
O=C[C@@H]1[C@H](CCO)C(Cl)(Cl)[C@@H]1SC(=O)O: 4.2
O=C[C@H]1[C@@H](CCO)C(Cl)(Cl)[C@@H]1SC(=O)O: 4.9
O=C[C@H]1[C@H](CCO)C(Cl)(Cl)[C@@H]1SC(=O)O: 0.0

C18H29NO2SSi (±0.3 kcal/mol):

C=Cc1cc([Si](C)(C)C)ccc1CN(CSC)[C@H]1C[C@H]1OCO: 4.6
C=Cc1cc([Si](C)(C)C)ccc1CN(CSC)[C@H]1C[C@@H]1OCO: 0.0